# Computed enthalpies of isomers (isolated molecules, 298.15 K)

## C13H16F3NO2 (±1.2 kJ/mol)

isomer	ΔH relative to the lowest isomer listed (kJ/mol)
FC(F)(F)[C@H]1CC[C@]2(Oc3ccc[nH]3)COCC[C@H]12	3
FC(F)(F)[C@H]1CC[C@]2(Oc3ccc[nH]3)COCC[C@@H]12	18
FC(F)(F)[C@H]1CC[C@@]2(Oc3ccc[nH]3)COCC[C@H]12	0
FC(F)(F)[C@H]1CC[C@@]2(Oc3ccc[nH]3)COCC[C@@H]12	12

## C4H7BrO (±1.2 kJ/mol)

isomer	ΔH relative to the lowest isomer listed (kJ/mol)
CCC(=O)CBr	0
O=CCCCBr	13

## C16H23F3O2S (±1.3 kJ/mol)

isomer	ΔH relative to the lowest isomer listed (kJ/mol)
C#C[C@H]1CCCC[C@H](O[C@@]2([C@H](CO)C(F)(F)F)CCCS2)C1	8
C#C[C@H]1CCCC[C@H](O[C@@]2([C@@H](CO)C(F)(F)F)CCCS2)C1	7
C#C[C@H]1CCCC[C@H](O[C@]2([C@H](CO)C(F)(F)F)CCCS2)C1	0
C#C[C@H]1CCCC[C@H](O[C@]2([C@@H](CO)C(F)(F)F)CCCS2)C1	6

## C10H9N (±0.9 kJ/mol)

isomer	ΔH relative to the lowest isomer listed (kJ/mol)
N#CC[C@H]1C=CC2=CC=C[C@H]21	0
N#CC[C@H]1C=CC2=CC=C[C@@H]21	2

## C15H13NOS (±1.2 kJ/mol)

isomer	ΔH relative to the lowest isomer listed (kJ/mol)
C=C/C=C(\C(=O)c1cccs1)c1ccc(N)cc1	1
C=C/C=C(/C(=O)c1cccs1)c1ccc(N)cc1	0

## C7H15NO2 (±0.8 kJ/mol)

isomer	ΔH relative to the lowest isomer listed (kJ/mol)
OC[C@H]1CCC[C@H](CO)N1	17
OC[C@H]1CCC[C@@H](CO)N1	0

## C9H11N3O3S2 (±3 kJ/mol)

isomer	ΔH relative to the lowest isomer listed (kJ/mol)
C=CSc1nc(C(=O)OC)nnc1OCSC	29
CS(=O)(=O)c1nsnc1CCCc1ccon1	0

## C7H12O2S (±0.8 kJ/mol)

isomer	ΔH relative to the lowest isomer listed (kJ/mol)
CS[C@H]1CCC(=O)[C@@H](O)C1	1
CS[C@H]1CCC(=O)[C@H](O)C1	0